# Computed torsional profiles (gas phase, the rest relaxed at each angle, atoms numbered as in the SMILES, hydrogens last, from a machine-learned potential, ±0.1 kcal/mol)

## Cc1ccc(-c2cnco2)cc1

C4-C5-C6-C7 angle (degrees),torsional energy (kcal/mol)
-150,0.4
-120,2.1
-90,3.6
-60,2.2
-30,0.5
0,0.0
30,0.5
60,2.2
90,3.6
120,2.1
150,0.4
180,0.0

## CCC1C=CNC=C1

C1-C2-C3-C4 angle (degrees),torsional energy (kcal/mol)
-150,1.6
-120,3.6
-90,1.9
-60,0.0
-30,2.4
0,5.0
30,2.4
60,0.0
90,1.9
120,3.6
150,1.6
180,0.4

## CC(=O)OC1C=CC=C1

C2-O4-C5-C6 angle (degrees),torsional energy (kcal/mol)
-150,0.3
-120,0.8
-90,0.2
-60,0.6
-30,3.8
0,5.6
30,3.8
60,0.6
90,0.2
120,0.8
150,0.3
180,0.3

## C[Si](C)(C)[C@@H]1COC1=O

C1-Si2-C5-C6 angle (degrees),torsional energy (kcal/mol)
-150,1.7
-120,2.0
-90,0.5
-60,0.1
-30,1.7
0,2.0
30,0.5
60,0.2
90,1.7
120,2.0
150,0.5
180,0.2